Distorted molecules: calculated positions (Å) and forces (eV/Å, ±0.009); atoms in the order of the SMILES, hydrogens last

## Nc1ccc(Cc2cccc(O)c2)cc1

Energy above the relaxed shape: 1.310 eV

atom x y z Fx Fy Fz
N1 -3.178 -3.439 -0.112 0.370 -0.024 1.538
C2 -2.000 -2.715 0.243 -0.007 -1.469 -5.198
C3 -1.871 -2.085 1.371 -1.830 1.412 5.850
C4 -0.840 -1.219 1.681 -0.905 -0.379 2.186
C5 0.112 -1.020 0.771 3.683 1.858 -0.624
C6 1.345 -0.149 1.086 -3.048 1.437 0.649
C7 1.394 1.063 0.176 -1.858 0.536 1.994
C8 2.542 1.423 -0.399 0.419 3.317 -3.863
C9 2.598 2.561 -1.351 -0.307 -0.556 2.476
C10 1.486 3.406 -1.453 1.551 -0.372 -1.152
C11 0.331 3.045 -0.785 -1.501 -0.213 0.811
O12 -0.801 3.811 -1.032 -0.825 -0.651 1.270
C13 0.287 1.952 0.085 0.831 -0.104 -1.385
C14 0.067 -1.567 -0.495 -2.952 -2.331 0.687
C15 -1.007 -2.476 -0.741 1.035 0.714 -1.505
H16 -2.966 -4.152 -0.772 0.168 -0.448 -0.660
H17 -3.498 -3.926 0.730 -0.173 0.275 -0.435
H18 -2.640 -2.247 2.184 0.740 0.160 -1.027
H19 -0.766 -0.808 2.713 -0.069 -0.219 -1.010
H20 1.267 0.149 2.150 -0.019 0.157 -0.477
H21 2.241 -0.645 1.020 2.006 -1.527 -0.419
H22 3.387 0.844 -0.359 1.882 -1.397 0.340
H23 3.569 2.870 -1.760 -0.586 -0.364 -0.051
H24 1.531 4.261 -2.141 -0.285 -0.394 0.520
H25 -1.559 3.516 -0.439 1.693 0.441 -1.161
H26 -0.646 1.689 0.514 -0.713 -0.226 0.492
H27 0.834 -1.353 -1.177 0.710 0.093 -1.034
H28 -1.096 -2.910 -1.772 -0.014 0.274 1.187

## NC[C@H](Cc1ccccc1)c1cccs1

Energy above the relaxed shape: 6.286 eV

atom x y z Fx Fy Fz
N1 -3.940 0.065 0.349 1.745 -1.343 -4.438
C2 -2.697 -0.940 0.389 -3.102 5.932 -15.040
C3 -1.393 -0.506 -0.109 0.774 3.352 2.291
C4 -0.432 -1.568 0.171 4.398 -2.419 -2.065
C5 1.164 -1.271 -0.420 -8.884 -2.514 -2.522
C6 1.192 -1.374 -1.778 4.261 0.760 -0.531
C7 2.538 -0.964 -2.321 -3.746 -1.556 -2.640
C8 3.520 -0.454 -1.617 -4.348 -0.947 7.896
C9 3.218 -0.325 -0.076 1.055 -1.975 -9.474
C10 2.074 -0.725 0.333 -1.076 1.214 5.888
C11 -0.979 0.735 0.691 2.516 3.944 -0.679
C12 -0.350 2.026 0.145 -2.857 -3.871 4.384
C13 -0.107 2.893 1.250 1.599 0.583 -0.340
C14 -0.256 2.344 2.540 0.185 1.373 -3.887
S15 -0.873 0.845 2.430 -1.377 -2.965 -0.771
H16 -3.897 0.378 -0.731 -0.500 -0.408 3.304
H17 -3.812 0.893 0.905 0.650 0.281 0.124
H18 -2.795 -1.242 1.178 -0.402 -5.568 15.784
H19 -3.010 -1.798 -0.212 -0.305 0.190 -0.372
H20 -1.391 -0.094 -1.113 -0.163 -0.683 -0.452
H21 -0.688 -2.450 -0.462 -0.035 0.288 0.665
H22 -0.354 -1.907 1.210 -0.266 0.390 -0.143
H23 0.407 -1.740 -2.424 0.070 0.014 0.149
H24 2.707 -1.029 -3.399 -0.313 -0.115 0.139
H25 4.363 -0.127 -1.955 4.876 1.765 -2.124
H26 3.831 0.200 0.412 4.714 3.723 4.091
H27 1.730 -0.445 1.340 0.491 -0.389 -0.153
H28 -0.370 2.186 -0.887 0.321 0.563 -1.224
H29 0.402 3.863 1.076 -0.659 -0.591 0.330
H30 -0.130 2.808 3.446 0.376 0.971 1.809

## OCCCC#Cc1ccc(F)cc1

Energy above the relaxed shape: 0.780 eV

atom x y z Fx Fy Fz
O1 -1.906 -2.195 0.511 5.016 3.957 -2.541
C2 -3.084 -1.497 0.573 -2.083 -0.538 0.700
C3 -3.104 -0.205 1.375 0.206 0.028 -0.025
C4 -2.564 1.009 0.611 -0.017 0.054 0.051
C5 -1.157 0.878 0.229 -0.057 -0.103 -0.002
C6 0.008 0.736 -0.069 0.047 -0.053 -0.014
C7 1.384 0.541 -0.408 0.002 0.029 -0.022
C8 2.047 -0.624 -0.006 0.028 -0.025 0.005
C9 3.381 -0.827 -0.333 -0.012 0.034 -0.021
C10 4.038 0.148 -1.062 0.028 -0.041 0.028
F11 5.328 -0.043 -1.378 -0.030 0.011 0.001
C12 3.415 1.312 -1.473 0.039 0.024 -0.032
C13 2.082 1.505 -1.144 -0.050 -0.007 0.019
H14 -1.218 -1.384 0.062 -2.349 -3.753 1.888
H15 -3.680 -2.253 1.082 -0.878 0.374 0.076
H16 -3.538 -1.327 -0.411 0.085 0.054 -0.108
H17 -4.137 0.011 1.656 0.026 -0.034 -0.037
H18 -2.535 -0.351 2.293 0.010 0.009 0.027
H19 -3.163 1.167 -0.288 -0.001 -0.004 -0.006
H20 -2.675 1.905 1.224 0.001 0.008 -0.012
H21 1.512 -1.371 0.563 -0.005 0.002 0.004
H22 3.908 -1.720 -0.032 0.001 -0.006 0.002
H23 3.971 2.045 -2.040 -0.017 -0.012 0.011
H24 1.571 2.404 -1.456 0.008 -0.008 0.003

## CS[C@H]1C=C(c2cccs2)C1

Energy above the relaxed shape: 10.353 eV

atom x y z Fx Fy Fz
C1 -1.500 2.037 2.044 1.386 -12.171 3.973
S2 -2.883 0.890 1.800 0.120 2.019 2.689
C3 -2.104 -0.260 0.848 -2.828 -0.923 -5.864
C4 -1.556 0.357 -0.517 -0.115 -0.946 0.108
C5 -0.381 -0.352 -0.474 -1.622 1.756 1.551
C6 0.883 -0.437 -1.043 3.004 -2.493 1.675
C7 2.137 -1.178 -0.663 -7.311 4.851 -3.529
C8 2.994 -0.928 -1.689 7.267 -20.788 26.591
C9 2.791 -0.288 -2.497 -9.070 25.586 -32.515
S10 1.068 0.414 -2.392 2.094 1.074 -3.298
C11 -0.763 -0.920 0.768 0.572 -2.355 6.684
H12 -1.652 2.576 2.772 -1.841 5.935 6.931
H13 -0.550 1.342 2.453 -2.282 1.766 -1.310
H14 -1.294 2.396 1.245 2.697 4.844 -9.491
H15 -3.104 -0.830 0.688 2.011 -0.283 -0.411
H16 -2.009 1.056 -1.182 -0.159 0.521 -0.480
H17 1.983 -1.636 0.168 0.627 -3.468 5.005
H18 3.880 -1.308 -1.545 4.963 -2.372 0.449
H19 3.207 0.182 -3.535 -0.210 -1.718 3.076
H20 -0.413 -0.632 1.833 1.196 0.014 -1.755
H21 -0.682 -1.989 0.839 -0.502 -0.848 -0.076

## CC(C)(C)[SiH2]OCBr

Energy above the relaxed shape: 7.520 eV

atom x y z Fx Fy Fz
C1 0.949 -0.882 0.805 8.033 -19.647 9.840
C2 0.725 0.197 0.297 -0.622 14.615 -8.759
C3 1.358 1.391 0.913 1.230 -1.312 7.527
C4 1.464 0.271 -1.127 -0.989 2.831 -1.512
Si5 -1.096 0.451 0.201 0.175 -2.299 -3.509
O6 -1.516 -0.927 -0.847 -1.481 2.348 0.905
C7 -2.951 -1.245 -0.905 3.801 -5.449 0.123
Br8 -4.172 -0.039 -1.660 -0.007 0.151 -0.124
H9 0.815 -2.003 0.277 -0.146 3.333 1.175
H10 0.945 -1.060 1.947 -1.397 0.463 -1.525
H11 2.386 -1.072 1.124 -2.634 0.502 -1.408
H12 2.501 1.472 1.080 -1.719 -0.952 -0.634
H13 1.059 2.281 0.584 -1.338 3.478 -1.815
H14 0.938 1.496 2.245 1.134 -0.405 -3.560
H15 2.599 0.216 -1.017 -1.653 -0.047 0.123
H16 1.182 1.358 -1.731 0.823 -3.013 1.703
H17 1.067 -0.525 -1.741 0.223 -0.229 -0.361
H18 -1.349 1.605 -0.574 -0.463 1.221 -0.403
H19 -1.754 0.414 1.432 -0.773 -0.156 1.463
H20 -3.108 -1.548 0.127 -1.314 0.684 0.094
H21 -2.867 -2.462 -1.410 -0.882 3.882 0.657

## N/C=C/C=C\C=C\[N+](=O)[O-]

Energy above the relaxed shape: 0.479 eV

atom x y z Fx Fy Fz
N1 1.504 3.551 -0.126 -0.255 0.064 -0.050
C2 1.444 2.402 0.648 -2.130 0.398 -3.520
C3 0.756 1.298 0.297 -0.193 -1.414 0.217
C4 0.856 0.073 1.124 -1.298 0.848 -1.995
C5 0.194 -1.104 0.884 1.670 0.741 1.872
C6 -0.639 -1.337 -0.191 -2.466 -1.735 -1.887
C7 -1.332 -2.510 -0.389 2.027 -0.708 1.955
N8 -2.117 -2.769 -1.525 -1.874 0.031 -1.110
O9 -2.658 -3.906 -1.623 1.101 1.751 0.088
O10 -2.319 -1.819 -2.315 0.230 -1.257 0.517
H11 0.810 3.676 -0.860 0.347 -0.241 0.451
H12 1.729 4.414 0.341 0.009 -0.156 0.020
H13 2.011 2.415 1.474 1.981 0.070 2.925
H14 0.150 1.274 -0.630 0.449 0.114 0.708
H15 1.465 0.164 1.976 0.671 -0.061 0.961
H16 0.355 -1.901 1.603 -0.077 -0.030 -0.116
H17 -0.859 -0.600 -0.936 0.193 0.499 -0.203
H18 -1.183 -3.409 0.268 -0.386 1.083 -0.834

## O=C(CCl)/N=C/[N+](=O)[O-]

Energy above the relaxed shape: 0.210 eV

atom x y z Fx Fy Fz
O1 -2.095 0.936 -0.169 -0.200 0.452 0.503
C2 -1.207 0.154 -0.343 -0.846 -0.805 -1.538
C3 -1.497 -1.299 -0.744 1.246 0.655 1.507
Cl4 -0.706 -2.311 0.513 -0.121 -0.133 -0.207
N5 0.135 0.528 -0.485 1.333 0.381 2.385
C6 0.786 0.718 0.608 0.148 -0.164 -4.346
N7 2.227 1.123 0.462 -0.805 -0.100 0.040
O8 2.731 1.221 -0.634 -0.184 -0.079 -0.049
O9 2.755 1.332 1.536 0.480 0.134 0.594
H10 -1.076 -1.543 -1.686 0.469 -0.166 -0.775
H11 -2.533 -1.488 -0.720 -1.093 -0.078 0.110
H12 0.473 0.589 1.588 -0.426 -0.099 1.775

## CC(=O)N/C=C/[C@H]1C[C@H]1c1ccco1

Energy above the relaxed shape: 7.226 eV

atom x y z Fx Fy Fz
C1 -4.783 0.731 -0.470 7.070 -6.680 4.439
C2 -3.517 0.868 -1.339 0.007 -0.436 1.440
O3 -3.421 0.919 -2.537 -1.359 0.182 -1.501
N4 -2.379 0.807 -0.638 2.639 -0.640 5.552
C5 -1.084 0.681 -1.240 0.727 1.131 5.666
C6 0.100 0.779 -0.497 -3.891 -1.486 0.478
C7 1.360 0.731 -1.101 4.539 -0.151 -2.880
C8 2.606 1.453 -0.562 -3.237 -3.809 4.407
C9 2.517 -0.134 -0.526 0.499 -0.214 -2.698
C10 2.212 -1.112 0.576 13.791 31.000 5.901
C11 2.575 -0.710 1.952 -3.818 -4.328 -2.087
C12 1.915 -1.860 2.684 3.701 3.406 -1.274
C13 1.670 -2.660 1.647 -3.612 -6.591 2.620
O14 1.822 -2.084 0.432 -10.615 -25.685 -3.473
H15 -5.422 1.308 -0.791 -7.052 5.102 -3.459
H16 -4.988 -0.403 -0.446 -0.313 1.876 -0.483
H17 -4.651 0.959 0.653 0.325 -0.086 -1.789
H18 -2.391 0.785 0.505 -0.140 0.075 -4.105
H19 -1.235 0.684 -2.228 0.410 0.106 -3.752
H20 0.145 0.506 0.610 -0.604 0.987 -1.308
H21 1.527 0.724 -2.195 -1.293 0.028 0.516
H22 2.449 1.786 0.480 0.501 0.605 -0.931
H23 3.310 1.797 -1.200 1.864 1.342 -1.544
H24 3.194 -0.581 -1.349 -1.338 0.547 1.257
H25 2.920 0.170 2.338 0.805 2.060 0.580
H26 2.096 -1.972 3.751 -0.761 -0.606 -0.437
H27 1.173 -3.714 1.767 1.153 2.264 -1.134